## Geometry (calculated, gas phase, Å, at the energy minimum)

### Clc1ccc(/C=C/C=C\C=C\c2ccco2)cc1, C16H13ClO

31
Clc1ccc(/C=C/C=C\C=C\c2ccco2)cc1 C16H13ClO
C 0.897 -2.415 2.549
C -1.360 3.719 -3.852
H 0.888 -0.497 -3.417
H 0.037 0.080 -0.541
H -1.963 3.988 -1.813
C 0.486 -0.456 -1.368
H 1.574 -2.223 -1.936
C 0.742 -1.771 1.374
Cl -2.077 5.206 -4.372
C 0.424 0.062 -2.611
H -0.953 1.880 -1.057
H 0.952 -3.387 5.344
H 0.209 -0.830 1.371
H -0.649 3.214 -5.807
C 1.255 -2.293 0.132
C -0.642 -0.542 5.133
C -1.449 3.348 -2.514
C -0.707 2.913 -4.772
H -0.354 -1.626 6.993
C -0.874 2.158 -2.099
H 1.428 -3.359 2.582
C 0.401 -1.943 3.812
H 1.777 -3.241 0.191
C -0.208 -1.548 5.931
C 0.473 -2.463 5.073
C -0.204 1.321 -3.002
C -0.137 1.723 -4.340
O -0.283 -0.762 3.840
H 0.374 1.092 -5.055
C 1.139 -1.710 -1.086
H -1.194 0.361 5.318

Rotational constants (GHz): 0.757, 0.105, 0.092

### C[C@@H](c1ccc2ccccc2n1)[C@@H]1CCNC1, C15H18N2

35
C[C@@H](c1ccc2ccccc2n1)[C@@H]1CCNC1 C15H18N2
H 1.198 -1.839 -1.294
N 0.018 -4.282 0.452
H -0.032 0.553 -2.749
C 0.208 2.164 0.699
C 1.016 -2.185 -0.275
H -0.163 2.192 2.811
C -1.175 -0.920 -0.737
H 0.118 -4.227 1.458
H -2.717 -0.434 0.686
C 1.222 -3.715 -0.170
C 1.468 4.641 1.084
C 0.059 1.043 -1.789
C 1.408 4.108 -0.177
H -1.114 -1.251 -1.779
C -0.481 0.418 -0.635
H -1.929 -3.510 0.680
H 2.106 -3.992 0.400
N -0.410 0.958 0.563
H -3.149 -0.051 -0.981
H -0.501 -1.612 1.161
H 1.692 -1.633 0.377
C -0.456 -1.957 0.124
C 0.281 2.738 1.991
C -1.051 -3.369 0.052
C 0.684 2.254 -1.670
C 0.898 3.948 2.177
H 1.841 4.631 -1.019
H 0.949 4.380 3.166
C 0.778 2.859 -0.396
H -3.167 -1.729 -0.436
C -2.645 -0.778 -0.345
H 1.324 -4.148 -1.166
H -1.334 -3.601 -0.981
H 1.951 5.593 1.249
H 1.104 2.755 -2.532

Rotational constants (GHz): 1.055, 0.241, 0.237

### COc1scc2ncc(C(=O)c3cncnc3[C@@H](C=O)CN)nc12, C15H13N5O3S

37
COc1scc2ncc(C(=O)c3cncnc3[C@@H](C=O)CN)nc12 C15H13N5O3S
H -2.782 0.730 -1.968
C -1.769 -3.137 1.259
C 1.638 2.787 -0.194
H 1.323 2.323 1.869
N -3.576 -0.806 -0.871
C -1.209 -0.320 -0.886
H 0.698 3.897 1.369
O -0.735 -3.709 1.881
C 0.574 -3.218 1.574
N 3.113 -1.152 -0.845
H 1.249 -3.822 2.170
S -3.313 -3.816 1.566
H -5.199 -2.742 0.436
C 1.262 0.363 -0.987
C 2.090 1.385 -0.512
N 3.373 1.131 -0.215
H 4.851 -0.292 -0.155
N -0.499 2.194 0.868
C -0.152 0.596 -1.402
H 1.433 3.402 -2.331
H -1.097 2.813 0.333
H 0.662 -2.167 1.837
O -0.432 1.486 -2.183
C 1.839 -0.897 -1.133
H 0.788 -3.342 0.515
C 0.790 2.848 1.077
C 3.812 -0.110 -0.397
N -0.856 -1.279 -0.074
H 2.568 3.332 -0.000
C -1.874 -2.061 0.383
O 0.097 4.343 -1.158
H 1.252 -1.724 -1.507
H -0.956 2.030 1.754
C -3.245 -1.827 -0.010
C -2.578 -0.087 -1.289
C -4.131 -2.701 0.558
C 0.989 3.550 -1.335

Rotational constants (GHz): 0.395, 0.157, 0.128

### C#CCCC(=O)O/N=C/c1ccc(OC)cc1, C13H13NO3

30
C#CCCC(=O)O/N=C/c1ccc(OC)cc1 C13H13NO3
C -1.062 -0.740 0.035
H 3.025 0.426 1.076
C -5.707 -1.809 -0.184
C -2.096 -1.647 0.107
H -5.858 -1.389 -1.180
O -4.358 -2.198 0.005
N 0.966 1.275 -0.149
H -4.702 0.459 -0.498
C -3.419 -1.227 -0.085
C -0.257 1.607 -0.317
C 5.470 -0.683 0.622
H -0.520 2.641 -0.526
C -2.637 1.019 -0.419
H -1.913 -2.692 0.311
C -1.321 0.614 -0.231
O 3.855 3.113 -0.226
H 6.076 -2.822 1.064
H 5.375 1.350 1.132
C 3.110 2.181 -0.121
H -2.850 2.060 -0.624
C 5.049 0.685 0.333
H -0.042 -1.065 0.183
H 5.535 1.037 -0.576
O 1.775 2.426 -0.286
H -6.295 -2.713 -0.078
C 5.786 -1.822 0.858
C -3.692 0.111 -0.349
C 3.534 0.768 0.176
H -6.015 -1.082 0.569
H 3.184 0.117 -0.624

Rotational constants (GHz): 0.971, 0.158, 0.136